**Calculated bonds broken and formed (gas phase, 298.15 K, bond dissociation enthalpies in kJ/mol, from a machine-learned potential, ±2 kJ/mol)**

COC1SCCCC1(F)Br + chlorine, ClCl → hydrogen chloride, Cl + COC1SC(Cl)CCC1(F)Br: ΔH -129.0 kJ/mol
  broken: H-C in COC1SCCCC1(F)Br 381.3, Cl-Cl in chlorine, ClCl 242.0
  formed: H-Cl in hydrogen chloride, Cl 431.1, C-Cl in COC1SC(Cl)CCC1(F)Br 321.2

COCC(=O)Nc1nnco1 + ammonia, N → CON + CC(=O)Nc1nnco1: ΔH 144.4 kJ/mol
  broken: O-C in COCC(=O)Nc1nnco1 336.9, N-H in ammonia, N 448.6
  formed: O-N in CON 231.3, C-H in CC(=O)Nc1nnco1 409.8